# Geometry and vibrations (computed, gas phase, Å, at the energy minimum)

## CO[C@](O)(CC(F)F)C(N)=O, C5H9F2NO3

20
CO[C@](O)(CC(F)F)C(N)=O
C 0.921 0.779 -0.330
O 0.060 -0.053 1.710
O 1.512 1.599 0.351
O 0.289 -1.533 -0.067
N 1.065 0.645 -1.658
H -1.615 -0.206 -1.160
H 0.732 0.639 1.832
H 1.708 -2.960 -0.031
C -0.048 -0.228 0.337
H 0.649 -0.132 -2.136
C -2.082 1.275 0.283
F -1.509 2.260 -0.463
H -1.959 1.533 1.332
C 1.572 -1.961 0.369
C -1.501 -0.061 -0.087
H -2.064 -0.836 0.430
H 1.695 1.255 -2.144
H 1.622 -1.987 1.455
F -3.409 1.282 -0.009
H 2.362 -1.309 -0.015

Harmonic vibrations (cm^-1): 37, 79, 91, 124, 140, 171, 212, 247, 277, 310, 343, 371, 400, 496, 526, 543, 568, 581, 609, 643, 737, 800, 888, 999, 1013, 1098, 1111, 1124, 1149, 1166, 1186, 1209, 1249, 1272, 1328, 1367, 1410, 1444, 1462, 1475, 1483, 1504, 1523, 1625, 1771, 3024, 3081, 3112, 3127, 3144, 3161, 3607, 3644, 3745
Zero-point energy: 4.204 eV
Entropy at 298.15 K (vibrations below 60 cm^-1 counted as 60): 446.6 J/(mol K)
Rotational constants (GHz): 1.677, 0.800, 0.689

## C=C(C)C[N+](=O)[O-], C4H7NO2

14
C=C(C)C[N+](=O)[O-]
H 0.900 -0.396 2.186
N 0.572 0.010 -1.814
H -1.397 0.473 -1.323
H -1.340 -1.214 1.907
H -2.284 -0.844 0.360
O 0.220 -0.977 -2.438
C -1.375 -0.741 0.936
H 1.183 1.155 1.380
H 1.793 -0.320 0.661
C 0.957 0.100 1.221
H -0.158 1.669 -0.808
O 1.679 0.526 -1.870
C -0.329 -0.058 0.469
C -0.423 0.617 -0.868

Harmonic vibrations (cm^-1): 24, 66, 173, 189, 349, 412, 467, 485, 636, 696, 785, 864, 934, 939, 978, 1003, 1068, 1081, 1218, 1312, 1348, 1408, 1426, 1455, 1476, 1490, 1500, 1614, 1710, 3040, 3098, 3103, 3139, 3152, 3178, 3244
Zero-point energy: 3.041 eV
Entropy at 298.15 K (vibrations below 60 cm^-1 counted as 60): 359.8 J/(mol K)
Rotational constants (GHz): 4.528, 2.009, 1.617

## C=Cc1ncccc1F, C7H6FN

15
C=Cc1ncccc1F
N 0.741 0.846 -0.128
C -0.285 0.107 0.319
C -0.542 -1.140 -0.247
H -1.556 2.161 2.776
H 0.013 -2.624 -1.679
H 1.943 -1.214 -2.501
C 0.237 -1.653 -1.263
H -0.112 2.455 1.645
C -1.122 0.627 1.406
C -0.918 1.817 1.976
H -1.930 -0.010 1.736
C 1.294 -0.873 -1.709
C 1.499 0.366 -1.109
H 2.313 1.001 -1.433
F -1.575 -1.867 0.209

Harmonic vibrations (cm^-1): 86, 161, 208, 284, 344, 448, 520, 532, 534, 596, 651, 756, 802, 814, 869, 949, 963, 990, 1021, 1039, 1083, 1122, 1176, 1269, 1277, 1316, 1332, 1438, 1486, 1494, 1612, 1642, 1681, 3161, 3179, 3201, 3208, 3222, 3260
Zero-point energy: 3.083 eV
Entropy at 298.15 K (vibrations below 60 cm^-1 counted as 60): 356.3 J/(mol K)
Rotational constants (GHz): 2.596, 1.629, 1.001

## CN(c1ccncc1)c1ccccn1, C11H11N3

25
CN(c1ccncc1)c1ccccn1
H -0.885 0.907 2.570
H 0.231 -0.425 2.909
H -1.937 3.954 -1.958
C 0.632 -2.323 1.005
C -1.338 3.179 -0.048
N 2.272 -3.198 -0.531
C -0.826 0.825 -1.294
C -1.304 1.886 -2.039
H -0.653 -0.137 -1.750
N -0.863 2.171 0.688
C 1.537 -0.905 -0.679
H 2.988 -1.859 -1.919
H -1.493 1.758 -3.095
H -1.543 4.094 0.493
H -1.425 -0.773 2.370
C 0.653 -1.065 0.397
H -0.010 -2.529 1.848
C -0.580 -0.087 2.267
C -1.561 3.102 -1.412
H 1.648 0.049 -1.172
C -0.594 1.017 0.077
C 2.301 -1.983 -1.092
C 1.445 -3.332 0.506
H 1.421 -4.310 0.971
N -0.115 -0.017 0.890

Harmonic vibrations (cm^-1): 34, 73, 100, 107, 193, 222, 245, 334, 344, 388, 398, 417, 488, 535, 582, 619, 634, 675, 747, 750, 762, 792, 834, 861, 896, 912, 975, 982, 1002, 1004, 1007, 1010, 1069, 1088, 1106, 1115, 1131, 1151, 1171, 1173, 1248, 1264, 1291, 1310, 1332, 1379, 1399, 1446, 1456, 1475, 1505, 1516, 1528, 1539, 1600, 1620, 1633, 1652, 3021, 3107, 3169, 3172, 3175, 3181, 3192, 3212, 3217, 3221, 3222
Zero-point energy: 5.518 eV
Entropy at 298.15 K (vibrations below 60 cm^-1 counted as 60): 440.9 J/(mol K)
Rotational constants (GHz): 1.686, 0.435, 0.364